A relaxed molecule, calculated positions (Å). Atoms in the order of the SMILES, hydrogens last

C#Cc1cccc(/C=C\OC)c1:

Bonds of each atom but hydrogen, with their lengths:
C1: C2 1.206, H13 1.062
C2: C1 1.206, C3 1.432
C3: C2 1.432, C4 1.397, C12 1.396
C4: C3 1.397, C5 1.387, H14 1.081
C5: C4 1.387, C6 1.391, H15 1.080
C6: C5 1.391, C7 1.402, H16 1.076
C7: C6 1.402, C8 1.461, C12 1.398
C8: C7 1.461, C9 1.340, H17 1.082
C9: C8 1.340, O10 1.355, H18 1.083
O10: C9 1.355, C11 1.420
C11: O10 1.420, H19 1.086, H20 1.090, H21 1.090
C12: C3 1.396, C7 1.398, H22 1.082

C1: at (-0.473, 0.673, -5.050)
C2: at (-0.472, 0.733, -3.845)
C3: at (-0.466, 0.810, -2.415)
C4: at (-0.963, 1.941, -1.763)
C5: at (-0.946, 1.994, -0.377)
C6: at (-0.440, 0.938, 0.373)
C7: at (0.062, -0.206, -0.264)
C8: at (0.608, -1.360, 0.446)
C9: at (0.759, -1.550, 1.764)
O10: at (0.401, -0.648, 2.709)
C11: at (0.684, -1.066, 4.036)
C12: at (0.040, -0.250, -1.661)
H13: at (-0.472, 0.618, -6.111)
H14: at (-1.356, 2.762, -2.346)
H15: at (-1.332, 2.867, 0.129)
H16: at (-0.436, 0.994, 1.448)
H17: at (0.945, -2.183, -0.170)
H18: at (1.190, -2.471, 2.138)
H19: at (0.343, -0.271, 4.693)
H20: at (0.150, -1.987, 4.272)
H21: at (1.755, -1.218, 4.172)
H22: at (0.419, -1.123, -2.176)